Calculated tautomeric equilibria (isolated molecules, 298.15 K, ±1.7 kJ/mol):

tautomer A: tautomer B | ΔH (A to B) (kJ/mol) | ΔG (A to B) (kJ/mol)
CN(C)C[N+](=O)[O-]: CN(C)C=[N+]([O-])O | 57 | 54
CC(C)CNC(=O)OCC#N: CC(C)CN=C(O)OCC#N | 80 | 82